Enthalpies of homolysis, computed (gas phase, 298.15 K, some bonds left out, from a machine-learned potential, ±2 kJ/mol)

CC(=O)OCNS(=O)(=O)c1cccc(C2CC2)c1

{"bond": "C-C", "radicals_formed": "methyl radical ([CH3]) + O=[C]OCNS(=O)(=O)c1cccc(C2CC2)c1", "enthalpy_of_homolysis_kj_per_mol": 404}
{"bond": "C-O", "radicals_formed": "acetyl radical (C[C]=O) + [O]CNS(=O)(=O)c1cccc(C2CC2)c1", "enthalpy_of_homolysis_kj_per_mol": 430}
{"bond": "C-O", "radicals_formed": "CC([O])=O + [CH2]NS(=O)(=O)c1cccc(C2CC2)c1", "enthalpy_of_homolysis_kj_per_mol": 377}
{"bond": "C-N", "radicals_formed": "[CH2]OC(C)=O + [NH]S(=O)(=O)c1cccc(C2CC2)c1", "enthalpy_of_homolysis_kj_per_mol": 397}
{"bond": "N-S", "radicals_formed": "CC(=O)OC[NH] + O=[S](=O)c1cccc(C2CC2)c1", "enthalpy_of_homolysis_kj_per_mol": 328}
{"bond": "C-S", "radicals_formed": "CC(=O)OCN[S](=O)=O + [c]1cccc(C2CC2)c1", "enthalpy_of_homolysis_kj_per_mol": 367}
{"bond": "C-C", "radicals_formed": "CC(=O)OCNS(=O)(=O)c1c[c]ccc1 + [CH]1CC1", "enthalpy_of_homolysis_kj_per_mol": 476}
{"bond": "C-H", "radicals_formed": "[CH2]C(=O)OCNS(=O)(=O)c1cccc(C2CC2)c1 + hydrogen atom ([H])", "enthalpy_of_homolysis_kj_per_mol": 414}
{"bond": "C-H", "radicals_formed": "CC(=O)O[CH]NS(=O)(=O)c1cccc(C2CC2)c1 + hydrogen atom ([H])", "enthalpy_of_homolysis_kj_per_mol": 429}
{"bond": "N-H", "radicals_formed": "CC(=O)OC[N]S(=O)(=O)c1cccc(C2CC2)c1 + hydrogen atom ([H])", "enthalpy_of_homolysis_kj_per_mol": 451}
{"bond": "C-H", "radicals_formed": "CC(=O)OCNS(=O)(=O)c1[c]ccc(C2CC2)c1 + hydrogen atom ([H])", "enthalpy_of_homolysis_kj_per_mol": 484}
{"bond": "C-H", "radicals_formed": "CC(=O)OCNS(=O)(=O)c1c[c]cc(C2CC2)c1 + hydrogen atom ([H])", "enthalpy_of_homolysis_kj_per_mol": 473}
{"bond": "C-H", "radicals_formed": "CC(=O)OCNS(=O)(=O)c1cc[c]c(C2CC2)c1 + hydrogen atom ([H])", "enthalpy_of_homolysis_kj_per_mol": 470}
{"bond": "C-H", "radicals_formed": "CC(=O)OCNS(=O)(=O)c1cccc([C]2CC2)c1 + hydrogen atom ([H])", "enthalpy_of_homolysis_kj_per_mol": 410}
{"bond": "C-H", "radicals_formed": "CC(=O)OCNS(=O)(=O)c1cccc(C2[CH]C2)c1 + hydrogen atom ([H])", "enthalpy_of_homolysis_kj_per_mol": 456}
{"bond": "C-H", "radicals_formed": "CC(=O)OCNS(=O)(=O)c1[c]c(C2CC2)ccc1 + hydrogen atom ([H])", "enthalpy_of_homolysis_kj_per_mol": 478}

C=Cc1ccc(C(C)(C)C)o1

{"bond": "C-C", "radicals_formed": "vinyl radical ([CH]=C) + CC(C)(C)c1cc[c]o1", "enthalpy_of_homolysis_kj_per_mol": 528}
{"bond": "C-C", "radicals_formed": "C=Cc1cc[c]o1 + tert-butyl radical (C[C](C)C)", "enthalpy_of_homolysis_kj_per_mol": 460}
{"bond": "C-C", "radicals_formed": "C=Cc1ccc([C](C)C)o1 + methyl radical ([CH3])", "enthalpy_of_homolysis_kj_per_mol": 297}
{"bond": "C-H", "radicals_formed": "[CH]=Cc1ccc(C(C)(C)C)o1 + hydrogen atom ([H])", "enthalpy_of_homolysis_kj_per_mol": 472}
{"bond": "C-H", "radicals_formed": "C=[C]c1ccc(C(C)(C)C)o1 + hydrogen atom ([H])", "enthalpy_of_homolysis_kj_per_mol": 437}
{"bond": "C-H", "radicals_formed": "C=Cc1[c]cc(C(C)(C)C)o1 + hydrogen atom ([H])", "enthalpy_of_homolysis_kj_per_mol": 501}
{"bond": "C-H", "radicals_formed": "C=Cc1c[c]c(C(C)(C)C)o1 + hydrogen atom ([H])", "enthalpy_of_homolysis_kj_per_mol": 500}
{"bond": "C-H", "radicals_formed": "[CH2]C(C)(C)c1ccc(C=C)o1 + hydrogen atom ([H])", "enthalpy_of_homolysis_kj_per_mol": 431}

NC(=S)CB(O)O

{"bond": "C-N", "radicals_formed": "amino radical ([NH2]) + OB(O)C[C]=S", "enthalpy_of_homolysis_kj_per_mol": 420}
{"bond": "C-C", "radicals_formed": "N[C]=S + [CH2]B(O)O", "enthalpy_of_homolysis_kj_per_mol": 361}
{"bond": "C-B", "radicals_formed": "[CH2]C(N)=S + O[B]O", "enthalpy_of_homolysis_kj_per_mol": 417}
{"bond": "B-O", "radicals_formed": "NC(=S)C[B]O + hydroxyl radical ([OH])", "enthalpy_of_homolysis_kj_per_mol": 626}
{"bond": "N-H", "radicals_formed": "[NH]C(=S)CB(O)O + hydrogen atom ([H])", "enthalpy_of_homolysis_kj_per_mol": 399}
{"bond": "C-H", "radicals_formed": "NC(=S)[CH]B(O)O + hydrogen atom ([H])", "enthalpy_of_homolysis_kj_per_mol": 373}
{"bond": "O-H", "radicals_formed": "NC(=S)CB([O])O + hydrogen atom ([H])", "enthalpy_of_homolysis_kj_per_mol": 461}

[SiH3]N1C=CC=CC1

{"bond": "N-Si", "radicals_formed": "[SiH3] + C1=CC[N]C=C1", "enthalpy_of_homolysis_kj_per_mol": 310}
{"bond": "Si-H", "radicals_formed": "[SiH2]N1C=CC=CC1 + hydrogen atom ([H])", "enthalpy_of_homolysis_kj_per_mol": 376}
{"bond": "C-H", "radicals_formed": "[SiH3]N1[C]=CC=CC1 + hydrogen atom ([H])", "enthalpy_of_homolysis_kj_per_mol": 454}
{"bond": "C-H", "radicals_formed": "[SiH3]N1C=[C]C=CC1 + hydrogen atom ([H])", "enthalpy_of_homolysis_kj_per_mol": 483}
{"bond": "C-H", "radicals_formed": "[SiH3]N1C=C[C]=CC1 + hydrogen atom ([H])", "enthalpy_of_homolysis_kj_per_mol": 464}
{"bond": "C-H", "radicals_formed": "[SiH3]N1C=CC=[C]C1 + hydrogen atom ([H])", "enthalpy_of_homolysis_kj_per_mol": 467}

CNc1cnccc1NC(=O)c1cnccn1

{"bond": "C-N", "radicals_formed": "methyl radical ([CH3]) + [NH]c1cnccc1NC(=O)c1cnccn1", "enthalpy_of_homolysis_kj_per_mol": 281}
{"bond": "C-N", "radicals_formed": "C[NH] + O=C(Nc1[c]cncc1)c1cnccn1", "enthalpy_of_homolysis_kj_per_mol": 423}
{"bond": "C-N", "radicals_formed": "CNc1[c]ccnc1 + [NH]C(=O)c1cnccn1", "enthalpy_of_homolysis_kj_per_mol": 485}
{"bond": "C-N", "radicals_formed": "CNc1cnccc1[NH] + O=[C]c1cnccn1", "enthalpy_of_homolysis_kj_per_mol": 354}
{"bond": "C-C", "radicals_formed": "CNc1cnccc1N[C]=O + [c]1cnccn1", "enthalpy_of_homolysis_kj_per_mol": 421}
{"bond": "C-H", "radicals_formed": "[CH2]Nc1cnccc1NC(=O)c1cnccn1 + hydrogen atom ([H])", "enthalpy_of_homolysis_kj_per_mol": 385}
{"bond": "N-H", "radicals_formed": "C[N]c1cnccc1NC(=O)c1cnccn1 + hydrogen atom ([H])", "enthalpy_of_homolysis_kj_per_mol": 351}
{"bond": "C-H", "radicals_formed": "CNc1[c]nccc1NC(=O)c1cnccn1 + hydrogen atom ([H])", "enthalpy_of_homolysis_kj_per_mol": 443}
{"bond": "C-H", "radicals_formed": "CNc1cn[c]cc1NC(=O)c1cnccn1 + hydrogen atom ([H])", "enthalpy_of_homolysis_kj_per_mol": 454}
{"bond": "C-H", "radicals_formed": "CNc1cnc[c]c1NC(=O)c1cnccn1 + hydrogen atom ([H])", "enthalpy_of_homolysis_kj_per_mol": 474}
{"bond": "N-H", "radicals_formed": "CNc1cnccc1[N]C(=O)c1cnccn1 + hydrogen atom ([H])", "enthalpy_of_homolysis_kj_per_mol": 398}
{"bond": "C-H", "radicals_formed": "CNc1cnccc1NC(=O)c1[c]nccn1 + hydrogen atom ([H])", "enthalpy_of_homolysis_kj_per_mol": 459}
{"bond": "C-H", "radicals_formed": "CNc1cnccc1NC(=O)c1cn[c]cn1 + hydrogen atom ([H])", "enthalpy_of_homolysis_kj_per_mol": 452}
{"bond": "C-H", "radicals_formed": "CNc1cnccc1NC(=O)c1cnc[c]n1 + hydrogen atom ([H])", "enthalpy_of_homolysis_kj_per_mol": 454}

NC(=O)C1CCN(C2CC2)CC1

{"bond": "C-N", "radicals_formed": "amino radical ([NH2]) + O=[C]C1CCN(C2CC2)CC1", "enthalpy_of_homolysis_kj_per_mol": 411}
{"bond": "C-C", "radicals_formed": "N[C]=O + [CH]1CCN(C2CC2)CC1", "enthalpy_of_homolysis_kj_per_mol": 361}
{"bond": "C-N", "radicals_formed": "NC(=O)C1CC[N]CC1 + [CH]1CC1", "enthalpy_of_homolysis_kj_per_mol": 386}
{"bond": "N-H", "radicals_formed": "[NH]C(=O)C1CCN(C2CC2)CC1 + hydrogen atom ([H])", "enthalpy_of_homolysis_kj_per_mol": 467}
{"bond": "C-H", "radicals_formed": "NC(=O)[C]1CCN(C2CC2)CC1 + hydrogen atom ([H])", "enthalpy_of_homolysis_kj_per_mol": 387}
{"bond": "C-H", "radicals_formed": "NC(=O)C1[CH]CN(C2CC2)CC1 + hydrogen atom ([H])", "enthalpy_of_homolysis_kj_per_mol": 419}
{"bond": "C-H", "radicals_formed": "NC(=O)C1C[CH]N(C2CC2)CC1 + hydrogen atom ([H])", "enthalpy_of_homolysis_kj_per_mol": 384}
{"bond": "C-H", "radicals_formed": "NC(=O)C1CCN([C]2CC2)CC1 + hydrogen atom ([H])", "enthalpy_of_homolysis_kj_per_mol": 416}
{"bond": "C-H", "radicals_formed": "NC(=O)C1CCN(C2[CH]C2)CC1 + hydrogen atom ([H])", "enthalpy_of_homolysis_kj_per_mol": 458}

C#CCCCCCS

{"bond": "C-C", "radicals_formed": "[C]#C + [CH2]CCCCS", "enthalpy_of_homolysis_kj_per_mol": 524}
{"bond": "C-C", "radicals_formed": "C#C[CH2] + [CH2]CCCS", "enthalpy_of_homolysis_kj_per_mol": 329}
{"bond": "C-C", "radicals_formed": "C#CC[CH2] + [CH2]CCS", "enthalpy_of_homolysis_kj_per_mol": 376}
{"bond": "C-C", "radicals_formed": "C#CCC[CH2] + [CH2]CS", "enthalpy_of_homolysis_kj_per_mol": 370}
{"bond": "C-C", "radicals_formed": "C#CCCC[CH2] + [CH2]S", "enthalpy_of_homolysis_kj_per_mol": 348}
{"bond": "C-S", "radicals_formed": "C#CCCCC[CH2] + sulfanyl radical ([SH])", "enthalpy_of_homolysis_kj_per_mol": 313}
{"bond": "C-H", "radicals_formed": "[C]#CCCCCCS + hydrogen atom ([H])", "enthalpy_of_homolysis_kj_per_mol": 557}
{"bond": "C-H", "radicals_formed": "C#C[CH]CCCCS + hydrogen atom ([H])", "enthalpy_of_homolysis_kj_per_mol": 374}
{"bond": "C-H", "radicals_formed": "C#CC[CH]CCCS + hydrogen atom ([H])", "enthalpy_of_homolysis_kj_per_mol": 419}
{"bond": "C-H", "radicals_formed": "C#CCC[CH]CCS + hydrogen atom ([H])", "enthalpy_of_homolysis_kj_per_mol": 414}
{"bond": "C-H", "radicals_formed": "C#CCCC[CH]CS + hydrogen atom ([H])", "enthalpy_of_homolysis_kj_per_mol": 411}
{"bond": "C-H", "radicals_formed": "C#CCCCC[CH]S + hydrogen atom ([H])", "enthalpy_of_homolysis_kj_per_mol": 393}
{"bond": "S-H", "radicals_formed": "C#CCCCCC[S] + hydrogen atom ([H])", "enthalpy_of_homolysis_kj_per_mol": 363}

CC(=O)OC1CCN(Br)C1

{"bond": "C-C", "radicals_formed": "methyl radical ([CH3]) + O=[C]OC1CCN(Br)C1", "enthalpy_of_homolysis_kj_per_mol": 396}
{"bond": "C-O", "radicals_formed": "acetyl radical (C[C]=O) + [O]C1CCN(Br)C1", "enthalpy_of_homolysis_kj_per_mol": 417}
{"bond": "C-O", "radicals_formed": "CC([O])=O + BrN1C[CH]CC1", "enthalpy_of_homolysis_kj_per_mol": 368}
{"bond": "Br-N", "radicals_formed": "CC(=O)OC1CC[N]C1 + bromine atom ([Br])", "enthalpy_of_homolysis_kj_per_mol": 187}
{"bond": "C-H", "radicals_formed": "[CH2]C(=O)OC1CCN(Br)C1 + hydrogen atom ([H])", "enthalpy_of_homolysis_kj_per_mol": 412}
{"bond": "C-H", "radicals_formed": "CC(=O)O[C]1CCN(Br)C1 + hydrogen atom ([H])", "enthalpy_of_homolysis_kj_per_mol": 413}
{"bond": "C-H", "radicals_formed": "CC(=O)OC1[CH]CN(Br)C1 + hydrogen atom ([H])", "enthalpy_of_homolysis_kj_per_mol": 417}